Bond dissociation enthalpies, calculated (isolated molecules, 298.15 K, from a machine-learned potential, ±2 kJ/mol)

C#CCC(=O)OC(C#CC)C=C

bond: radicals formed | bond dissociation enthalpy (kJ/mol)
C-C: [C]#C + [CH2]C(=O)OC(C#CC)C=C | 496.9
C-C: C#C[CH2] + C=CC(C#CC)O[C]=O | 331.4
C-O: C#CC[C]=O + C=CC([O])C#CC | 419.7
C-O: C#CCC([O])=O + C=C[CH]C#CC | 273.3
C-C: C#CCC(=O)O[CH]C=C + [C]#CC | 442.5
C-C: [C]#CC(C=C)OC(=O)CC#C + methyl radical ([CH3]) | 530.1
C-C: C#CCC(=O)O[CH]C#CC + vinyl radical ([CH]=C) | 368.0
C-H: [C]#CCC(=O)OC(C#CC)C=C + hydrogen atom ([H]) | 559.2
C-H: C#C[CH]C(=O)OC(C#CC)C=C + hydrogen atom ([H]) | 359.1
C-H: C#CCC(=O)O[C](C#CC)C=C + hydrogen atom ([H]) | 328.1
C-H: C#CCC(=O)OC(C#C[CH2])C=C + hydrogen atom ([H]) | 382.8
C-H: C#CCC(=O)OC([C]=C)C#CC + hydrogen atom ([H]) | 462.4
C-H: [CH]=CC(C#CC)OC(=O)CC#C + hydrogen atom ([H]) | 468.8

C#CCC(=O)OC(C=C)c1ccc(C#N)cc1

C-C: [C]#C + [CH2]C(=O)OC(C=C)c1ccc(C#N)cc1 | 497.2
C-C: C#C[CH2] + C=CC(O[C]=O)c1ccc(C#N)cc1 | 335.9
C-O: C#CC[C]=O + C=CC([O])c1ccc(C#N)cc1 | 422.4
C-O: C#CCC([O])=O + C=C[CH]c1ccc(C#N)cc1 | 281.0
C-C: C#CCC(=O)O[CH]c1ccc(C#N)cc1 + vinyl radical ([CH]=C) | 362.9
C-C: C#CCC(=O)O[CH]C=C + N#Cc1cc[c]cc1 | 366.9
C-C: C#CCC(=O)OC(C=C)c1cc[c]cc1 + [C]#N | 559.0
C-H: [C]#CCC(=O)OC(C=C)c1ccc(C#N)cc1 + hydrogen atom ([H]) | 559.6
C-H: C#C[CH]C(=O)OC(C=C)c1ccc(C#N)cc1 + hydrogen atom ([H]) | 359.5
C-H: C#CCC(=O)O[C](C=C)c1ccc(C#N)cc1 + hydrogen atom ([H]) | 343.3
C-H: C#CCC(=O)OC([C]=C)c1ccc(C#N)cc1 + hydrogen atom ([H]) | 459.0
C-H: [CH]=CC(OC(=O)CC#C)c1ccc(C#N)cc1 + hydrogen atom ([H]) | 469.4
C-H: C#CCC(=O)OC(C=C)c1[c]cc(C#N)cc1 + hydrogen atom ([H]) | 478.3
C-H: C#CCC(=O)OC(C=C)c1c[c]c(C#N)cc1 + hydrogen atom ([H]) | 479.5

C#CCC(=O)OCC=C

C-C: [C]#C + [CH2]C(=O)OCC=C | 496.5
C-C: C#C[CH2] + C=CCO[C]=O | 333.3
C-O: C#CC[C]=O + C=CC[O] | 418.0
C-O: C#CCC([O])=O + allyl radical ([CH2]C=C) | 310.4
C-C: C#CCC(=O)O[CH2] + vinyl radical ([CH]=C) | 417.0
C-H: [C]#CCC(=O)OCC=C + hydrogen atom ([H]) | 559.4
C-H: C#C[CH]C(=O)OCC=C + hydrogen atom ([H]) | 358.7
C-H: C#CCC(=O)O[CH]C=C + hydrogen atom ([H]) | 350.1
C-H: C#CCC(=O)OC[C]=C + hydrogen atom ([H]) | 459.2
C-H: [CH]=CCOC(=O)CC#C + hydrogen atom ([H]) | 465.7

C#CCC(C=C)OC(=O)CC

C-C: [C]#C + [CH2]C(C=C)OC(=O)CC | 527.1
C-C: C#C[CH2] + C=C[CH]OC(=O)CC | 263.8
C-C: C#CC[CH]OC(=O)CC + vinyl radical ([CH]=C) | 419.9
C-O: C#CC[CH]C=C + CCC([O])=O | 318.4
C-O: C#CCC([O])C=C + CC[C]=O | 421.7
C-C: C#CCC(C=C)O[C]=O + ethyl radical ([CH2]C) | 391.3
C-C: C#CCC(C=C)OC([CH2])=O + methyl radical ([CH3]) | 363.4
C-H: [C]#CCC(C=C)OC(=O)CC + hydrogen atom ([H]) | 558.3
C-H: C#C[CH]C(C=C)OC(=O)CC + hydrogen atom ([H]) | 379.5
C-H: C#CC[C](C=C)OC(=O)CC + hydrogen atom ([H]) | 361.3
C-H: C#CCC([C]=C)OC(=O)CC + hydrogen atom ([H]) | 461.1
C-H: [CH]=CC(CC#C)OC(=O)CC + hydrogen atom ([H]) | 468.7
C-H: C#CCC(C=C)OC(=O)[CH]C + hydrogen atom ([H]) | 392.2
C-H: C#CCC(C=C)OC(=O)C[CH2] + hydrogen atom ([H]) | 426.2